**Geometry, computed (gas phase, Å, at the energy minimum)**

15
C4H7NO3
C 1.5481 -1.1002 0.5096
H -0.5692 2.0081 -0.8276
C -2.1732 0.9982 0.1366
C -0.8151 1.6549 0.1749
N 0.1799 -0.2198 -1.3762
H -0.8611 2.5068 0.8537
O 0.1810 0.7922 0.6772
H 0.6332 -1.0006 -1.8421
C 0.5831 -0.1700 -0.1813
H 2.4622 -0.5521 0.7318
H 1.1920 -2.8370 -0.2696
O -2.4045 -0.1052 0.5546
H -2.9684 1.6300 -0.2985
H 1.1081 -1.4100 1.4586
O 1.9039 -2.1953 -0.3016

Structure: N=C(CO)OCC=O

13
C4H6ClFO
H 0.9330 -2.0875 -0.4073
H -0.4592 0.0027 1.3332
C 0.0355 0.4570 -0.7285
C 0.2850 -0.2683 0.5845
C -0.5120 1.8519 -0.6209
H -0.5097 2.3291 -1.5951
H 1.2575 0.0537 0.9617
F -0.9835 -2.1795 0.1242
H -1.5309 1.8062 -0.2345
H 0.0754 2.4355 0.0883
C 0.2867 -1.7619 0.4000
Cl 0.8311 -2.5732 1.8830
O 0.2912 -0.0658 -1.7886

Structure: CC(=O)C[C@H](F)Cl

33
C15H16FN
H -1.0778 -0.7000 1.4630
C -2.1893 2.5526 -0.2728
H -3.6438 4.0040 -0.9459
C -0.3889 0.9528 0.4841
H -2.8660 1.7115 -0.3237
H 3.0444 -4.9601 1.0941
H -1.3559 -2.2191 -0.6758
C 2.4055 -2.5730 0.0587
F -2.1667 6.1154 -0.8488
C -0.0155 3.4320 0.2394
C -0.2970 -2.3136 -0.4712
H -1.6152 0.7027 2.0972
H 1.4473 -5.6927 0.9311
C 0.2376 -3.5576 -0.1510
C -1.7432 4.8813 -0.5235
C -2.6312 3.8244 -0.6163
H 0.6356 0.7733 -1.3910
C 0.5113 -1.1787 -0.5252
H -0.4120 -4.4227 -0.1086
H 2.5223 -0.4641 -0.2998
C 2.1798 -5.0550 0.4395
N -1.4149 0.2254 1.2277
C 1.8722 -1.3295 -0.2568
H 0.5483 1.0532 1.0479
C -0.4386 4.7133 -0.1013
H 3.4649 -2.6650 0.2618
C -0.8783 2.3422 0.1566
H 2.5063 -5.5645 -0.4680
C 1.5964 -3.7077 0.1191
H 0.2187 5.5673 -0.0344
H -0.9903 0.0893 -1.3802
H 1.0017 3.2823 0.5784
C -0.0677 0.1800 -0.8044

Structure: Cc1ccc(C[C@H](N)c2ccc(F)cc2)cc1

21
C6H11NO2S
H -1.6056 -1.9021 -0.7237
C 1.0959 1.7288 -1.6894
O -0.0166 0.6875 2.8989
N 0.4816 0.9679 0.5176
H -0.4742 1.2892 0.4425
H 1.6167 2.6177 -1.3554
C 0.4854 1.7038 -2.8719
H 0.3949 -1.9536 0.6574
C -0.0998 -1.5098 1.5206
H 0.5066 2.5560 -3.5346
C 1.1033 0.5691 -0.7462
O 2.1036 -0.2173 1.9437
H -2.1373 -0.9879 2.1582
H 2.1245 0.2729 -0.5096
H 0.5926 -0.2830 -1.2059
C -2.1636 -1.5556 0.1369
H -3.2266 -1.4106 0.0144
C -1.5660 -1.3350 1.3070
S 0.7061 0.0511 1.8464
H -0.0457 0.8231 -3.2088
H 0.1239 -2.1123 2.4017

Structure: C=CCNS(=O)(=O)CC=C

24
C7H14N2O
H -2.0010 0.2471 1.9559
N -0.1995 0.2600 3.0015
H -0.7032 0.6795 3.7703
H 1.5776 0.4545 -1.8137
H 2.1328 2.0351 -1.3544
H 1.5005 -0.8562 1.4458
C 1.0485 -0.5278 0.5127
C -0.4790 -0.5304 0.6801
H -1.0195 0.7885 -0.9502
O 1.8007 1.6744 1.0848
H 1.3299 -1.2318 -0.2711
C -0.8688 -1.1821 -1.7366
H 0.6795 0.7591 2.9236
H -0.4509 0.2347 -3.2392
H -0.2768 -1.5392 -3.7310
C -0.5034 -0.8121 -2.9648
C -1.2176 -0.2375 -0.6296
N 1.8332 1.1116 -1.1001
C -0.9454 0.4431 1.7603
H -2.2915 -0.3026 -0.4305
C 1.5968 0.8475 0.2101
H -0.8728 1.4652 1.3701
H -0.7431 -1.5394 1.0095
H -0.9270 -2.2412 -1.5037

Structure: C=CC[C@H](CN)CC(N)=O